## Calculated reaction thermochemistry (isolated molecules, 298.15 K, ±4 kJ/mol)

reaction	reaction enthalpy (kJ/mol)
FC(F)(F)c1cc2ccccc2[nH]1 + nitric acid, O[N+](=O)[O-] ⇌ O=[N+]([O-])c1cccc2cc(C(F)(F)F)[nH]c12 + water, O	-136